# Calculated proton affinities (isolated molecules, 298.15 K, ±0.019 eV)

## NCCC(=O)S

ion formed,atom,proton affinity (eV)
[NH3+]CCC(=O)S,N,9.625

## NCCC=O

ion formed,atom,proton affinity (eV)
[NH3+]CCC=O,N,9.570

## O=C(Br)CB(O)O

ion formed,atom,proton affinity (eV)
OB(O)CC(=[OH+])Br,O,8.165
O=C(Br)CB(O)[OH2+],O,7.486

## O=C(CCF)C1CCC1

ion formed,atom,proton affinity (eV)
[OH+]=C(CCF)C1CCC1,O,8.802

## O=C(CCO)CC(F)F

ion formed,atom,proton affinity (eV)
OCCC(=[OH+])CC(F)F,O,8.742

## O=C(CO)CCO

ion formed,atom,proton affinity (eV)
OCCC(=[OH+])CO,O,8.691

## O=C(CO)CF

ion formed,atom,proton affinity (eV)
OCC(=[OH+])CF,O,8.212
O=C(C[OH2+])CF,O,7.971